# Conformers of C=C[C@@H](C[C@H](C=C)C(C)=O)OC(C)=O, calculated (isolated molecules, atoms numbered as in the SMILES, hydrogens last, from a machine-learned potential, ±0.1 kcal/mol)

conformer,shape,ΔE (kcal/mol)
1,C1-C2-C3-C4 114°; C2-C3-C4-C5 -176°; C3-C4-C5-C6 -177°; C4-C5-C6-C7 124°; C4-C5-C8-C9 -156°,0.00
2,C1-C2-C3-C4 109°; C2-C3-C4-C5 63°; C3-C4-C5-C6 -170°; C4-C5-C6-C7 122°; C4-C5-C8-C9 -135°,1.31
3,C1-C2-C3-C4 117°; C2-C3-C4-C5 -178°; C3-C4-C5-C6 -82°; C4-C5-C6-C7 134°; C4-C5-C8-C9 -154°,2.03
4,C1-C2-C3-C4 116°; C2-C3-C4-C5 -65°; C3-C4-C5-C6 -70°; C4-C5-C6-C7 -11°; C4-C5-C8-C9 48°,2.44